# Calculated conformers (gas phase, atoms numbered as in the SMILES, hydrogens last, from a machine-learned potential, ±0.1 kcal/mol)

## O/N=C\C[C@H]1CCCN1

conformer,shape,ΔE (kcal/mol)
1,H10-O1-N2-C3 -178°; N2-C3-C4-C5 -83°; C3-C4-C5-C6 -176°,0.00
2,H10-O1-N2-C3 -179°; N2-C3-C4-C5 165°; C3-C4-C5-C6 -59°,0.06
3,H10-O1-N2-C3 178°; N2-C3-C4-C5 110°; C3-C4-C5-C6 -56°,0.20
4,H10-O1-N2-C3 178°; N2-C3-C4-C5 83°; C3-C4-C5-C6 64°,0.32

## O/N=C/CC[C@H]1CSCS[C@H]1F

conformer,shape,ΔE (kcal/mol)
1,H13-O1-N2-C3 -179°; N2-C3-C4-C5 -5°; C3-C4-C5-C6 -63°; C4-C5-C6-C7 -171°; C5 on C6 equatorial; F12 on C11 axial,0.00
2,H13-O1-N2-C3 180°; N2-C3-C4-C5 -118°; C3-C4-C5-C6 -172°; C4-C5-C6-C7 176°; C5 on C6 equatorial; F12 on C11 axial,0.31
3,H13-O1-N2-C3 180°; N2-C3-C4-C5 0°; C3-C4-C5-C6 -173°; C4-C5-C6-C7 178°; C5 on C6 equatorial; F12 on C11 axial,0.37
4,H13-O1-N2-C3 -179°; N2-C3-C4-C5 -123°; C3-C4-C5-C6 86°; C4-C5-C6-C7 179°; C5 on C6 equatorial; F12 on C11 axial,0.52
5,H13-O1-N2-C3 -179°; N2-C3-C4-C5 -5°; C3-C4-C5-C6 -93°; C4-C5-C6-C7 63°; C5 on C6 equatorial; F12 on C11 axial,1.60

## O/N=C\CC[C@H]1CSCS[C@H]1F

conformer,shape,ΔE (kcal/mol)
1,H13-O1-N2-C3 179°; N2-C3-C4-C5 -97°; C3-C4-C5-C6 64°; C4-C5-C6-C7 70°; C5 on C6 equatorial; F12 on C11 axial,0.00
2,H13-O1-N2-C3 -179°; N2-C3-C4-C5 -124°; C3-C4-C5-C6 85°; C4-C5-C6-C7 177°; C5 on C6 equatorial; F12 on C11 axial,1.26
3,H13-O1-N2-C3 178°; N2-C3-C4-C5 77°; C3-C4-C5-C6 58°; C4-C5-C6-C7 67°; C5 on C6 equatorial; F12 on C11 axial,1.34
4,H13-O1-N2-C3 -179°; N2-C3-C4-C5 -83°; C3-C4-C5-C6 -175°; C4-C5-C6-C7 171°; C5 on C6 equatorial; F12 on C11 axial,1.43
5,H13-O1-N2-C3 177°; N2-C3-C4-C5 80°; C3-C4-C5-C6 179°; C4-C5-C6-C7 -59°; C5 on C6 equatorial; F12 on C11 axial,2.43

## O/N=C/CC[C@H]1Cc2ccncc2O1

conformer,shape,ΔE (kcal/mol)
1,H15-O1-N2-C3 180°; N2-C3-C4-C5 -7°; C3-C4-C5-C6 -72°; C4-C5-C6-C7 180°,0.00
2,H15-O1-N2-C3 -180°; N2-C3-C4-C5 1°; C3-C4-C5-C6 -177°; C4-C5-C6-C7 -178°,0.15
3,H15-O1-N2-C3 179°; N2-C3-C4-C5 -114°; C3-C4-C5-C6 61°; C4-C5-C6-C7 63°,0.21
4,H15-O1-N2-C3 -180°; N2-C3-C4-C5 114°; C3-C4-C5-C6 177°; C4-C5-C6-C7 179°,0.34
5,H15-O1-N2-C3 -179°; N2-C3-C4-C5 115°; C3-C4-C5-C6 -71°; C4-C5-C6-C7 179°,0.59

## O/N=C\CC[C@H]1Cc2ccncc2O1

conformer,shape,ΔE (kcal/mol)
1,H15-O1-N2-C3 -177°; N2-C3-C4-C5 -102°; C3-C4-C5-C6 68°; C4-C5-C6-C7 69°,0.00
2,H15-O1-N2-C3 -177°; N2-C3-C4-C5 -77°; C3-C4-C5-C6 -60°; C4-C5-C6-C7 -176°,0.10
3,H15-O1-N2-C3 -177°; N2-C3-C4-C5 -76°; C3-C4-C5-C6 -58°; C4-C5-C6-C7 -173°,0.10
4,H15-O1-N2-C3 178°; N2-C3-C4-C5 79°; C3-C4-C5-C6 -179°; C4-C5-C6-C7 -179°,0.16
5,H15-O1-N2-C3 -178°; N2-C3-C4-C5 -80°; C3-C4-C5-C6 174°; C4-C5-C6-C7 -60°,0.17

## O/N=C\CCc1ccccc1Oc1nccc2cnccc12

conformer,shape,ΔE (kcal/mol)
1,H23-O1-N2-C3 179°; N2-C3-C4-C5 -76°; C3-C4-C5-C6 -64°; C4-C5-C6-C7 -84°; C10-C11-O12-C13 -101°,0.00
2,H23-O1-N2-C3 179°; N2-C3-C4-C5 -80°; C3-C4-C5-C6 -64°; C4-C5-C6-C7 -82°; C10-C11-O12-C13 67°,0.08
3,H23-O1-N2-C3 177°; N2-C3-C4-C5 80°; C3-C4-C5-C6 61°; C4-C5-C6-C7 -103°; C10-C11-O12-C13 -97°,0.98